Electron affinities of radicals (calculated, isolated molecules, 298.15 K, from a machine-learned potential, ±1.8 kJ/mol):

radical	anion	electron affinity (kJ/mol)
ClC1=CC(C2CC2)=N[N]1	Clc1cc(C2CC2)n[n-]1	289
ClC1=CC(Br)=N[N]1	Clc1cc(Br)n[n-]1	343
ClC1=N[N]C(Br)=C1	Clc1cc(Br)[n-]n1	343